A distorted molecule, computed positions (Å) and forces (meV/Å, ±9). Atoms in the order of the SMILES, hydrogens last

C[S@@](=O)/C=C\C=C\c1ccc([N+](=O)[O-])cc1:

Energy above the relaxed shape: 476 meV

27
positions, forces
C 0.847 4.465 -2.583 781 686 -84
S 1.297 3.879 -0.908 -418 702 -664
O 0.029 3.382 -0.333 21 -162 185
C 2.320 2.565 -1.471 -1231 -591 962
C 2.164 1.272 -1.144 389 -1035 -573
C 1.077 0.615 -0.447 -773 2073 519
C 1.003 -0.692 -0.221 2417 -923 -1462
C -0.013 -1.398 0.486 -885 -996 911
C 0.151 -2.773 0.707 937 -832 -959
C -0.821 -3.534 1.328 -586 819 1064
C -1.944 -2.841 1.853 1098 -2187 -677
N -2.934 -3.637 2.557 -2637 3693 412
O -3.977 -3.026 2.943 1581 -763 -592
O -2.745 -4.784 2.737 687 -2975 386
C -2.142 -1.515 1.644 -570 533 553
C -1.179 -0.808 1.003 1297 1356 -1268
H 1.778 4.760 -3.125 -643 -318 372
H 0.337 3.647 -3.102 -20 321 172
H 0.236 5.383 -2.458 187 -795 -34
H 3.160 2.903 -1.999 1089 377 -647
H 2.930 0.584 -1.515 -33 223 81
H 0.314 1.308 -0.069 238 -469 -125
H 1.860 -1.302 -0.677 -1330 598 838
H 1.062 -3.279 0.295 -935 530 493
H -0.699 -4.588 1.542 -51 116 -185
H -3.017 -1.033 2.021 -364 103 149
H -1.292 0.255 0.822 -246 -86 170